# Calculated acidities (isolated molecules, 298.15 K, ±1.9 kJ/mol)

## O=CC1CCCN1

ion formed	atom	deprotonation enthalpy (kJ/mol)
O=C[C-]1CCCN1	C	1529
O=CC1CCC[N-]1	N	1577

## CC(=O)CC(CO)CO

ion formed	atom	deprotonation enthalpy (kJ/mol)
CC(=O)[CH-]C(CO)CO	C	1469
CC(=O)CC(C[O-])CO	O	1481
[CH2-]C(=O)CC(CO)CO	C	1493

## c1c[nH]c(C2CO2)c1

ion formed	atom	deprotonation enthalpy (kJ/mol)
c1c[n-]c(C2CO2)c1	N	1476

## C=CCNC(=O)OCF

ion formed	atom	deprotonation enthalpy (kJ/mol)
C=CC[N-]C(=O)OCF	N	1468

## CCC(O)C(O)[N+](=O)[O-]

ion formed	atom	deprotonation enthalpy (kJ/mol)
CCC(O)[C-](O)[N+](=O)[O-]	C	1423

## CCCC(=O)CF

ion formed	atom	deprotonation enthalpy (kJ/mol)
CC[CH-]C(=O)CF	C	1505
CCCC(=O)[CH-]F	C	1524

## CCCC#CCO

ion formed	atom	deprotonation enthalpy (kJ/mol)
CCCC#CC[O-]	O	1560

## C#CC(C)CC(F)(F)F

ion formed	atom	deprotonation enthalpy (kJ/mol)
[C-]#CC(C)CC(F)(F)F	C	1560

## FCc1nc[nH]n1

ion formed	atom	deprotonation enthalpy (kJ/mol)
FCc1nc[n-]n1	N	1413